Calculated enthalpies of homolysis (isolated molecules, 298.15 K, some bonds left out, from a machine-learned potential, ±0.5 kcal/mol)

COP(=O)(OC)OCC(C)O

{"bond": "C-O", "radicals_formed": "[CH3] + COP([O])(=O)OCC(C)O", "enthalpy_of_homolysis_kcal_per_mol": 92.4}
{"bond": "O-P", "radicals_formed": "C[O] + CO[P](=O)OCC(C)O", "enthalpy_of_homolysis_kcal_per_mol": 113.9}
{"bond": "O-P", "radicals_formed": "CO[P](=O)OC + CC(O)C[O]", "enthalpy_of_homolysis_kcal_per_mol": 115.1}
{"bond": "C-O", "radicals_formed": "COP([O])(=O)OC + [CH2]C(C)O", "enthalpy_of_homolysis_kcal_per_mol": 96.1}
{"bond": "C-C", "radicals_formed": "[CH2]OP(=O)(OC)OC + C[CH]O", "enthalpy_of_homolysis_kcal_per_mol": 90.6}
{"bond": "C-C", "radicals_formed": "COP(=O)(OC)OC[CH]O + [CH3]", "enthalpy_of_homolysis_kcal_per_mol": 83.6}
{"bond": "C-O", "radicals_formed": "C[CH]COP(=O)(OC)OC + [OH]", "enthalpy_of_homolysis_kcal_per_mol": 99.3}
{"bond": "C-H", "radicals_formed": "[CH2]OP(=O)(OC)OCC(C)O + [H]", "enthalpy_of_homolysis_kcal_per_mol": 100.6}
{"bond": "C-H", "radicals_formed": "COP(=O)(OC)O[CH]C(C)O + [H]", "enthalpy_of_homolysis_kcal_per_mol": 100.8}
{"bond": "C-H", "radicals_formed": "COP(=O)(OC)OC[C](C)O + [H]", "enthalpy_of_homolysis_kcal_per_mol": 91.2}
{"bond": "C-H", "radicals_formed": "[CH2]C(O)COP(=O)(OC)OC + [H]", "enthalpy_of_homolysis_kcal_per_mol": 103.5}
{"bond": "O-H", "radicals_formed": "COP(=O)(OC)OCC(C)[O] + [H]", "enthalpy_of_homolysis_kcal_per_mol": 109.5}

CON1CCN(O)CC1

{"bond": "C-O", "radicals_formed": "[CH3] + [O]N1CCN(O)CC1", "enthalpy_of_homolysis_kcal_per_mol": 54.7}
{"bond": "N-O", "radicals_formed": "C[O] + ON1CC[N]CC1", "enthalpy_of_homolysis_kcal_per_mol": 55.0}
{"bond": "N-O", "radicals_formed": "CON1CC[N]CC1 + [OH]", "enthalpy_of_homolysis_kcal_per_mol": 62.7}
{"bond": "C-H", "radicals_formed": "[CH2]ON1CCN(O)CC1 + [H]", "enthalpy_of_homolysis_kcal_per_mol": 96.6}
{"bond": "C-H", "radicals_formed": "CON1[CH]CN(O)CC1 + [H]", "enthalpy_of_homolysis_kcal_per_mol": 96.1}
{"bond": "C-H", "radicals_formed": "CON1C[CH]N(O)CC1 + [H]", "enthalpy_of_homolysis_kcal_per_mol": 96.3}
{"bond": "O-H", "radicals_formed": "CON1CCN([O])CC1 + [H]", "enthalpy_of_homolysis_kcal_per_mol": 75.3}

N#CC(N)(F)CCc1ccccc1

{"bond": "C-C", "radicals_formed": "[C]#N + N[C](F)CCc1ccccc1", "enthalpy_of_homolysis_kcal_per_mol": 113.2}
{"bond": "C-N", "radicals_formed": "N#C[C](F)CCc1ccccc1 + [NH2]", "enthalpy_of_homolysis_kcal_per_mol": 86.2}
{"bond": "C-F", "radicals_formed": "N#C[C](N)CCc1ccccc1 + [F]", "enthalpy_of_homolysis_kcal_per_mol": 101.3}
{"bond": "C-C", "radicals_formed": "N#C[C](N)F + [CH2]Cc1ccccc1", "enthalpy_of_homolysis_kcal_per_mol": 85.5}
{"bond": "C-C", "radicals_formed": "[CH2]C(N)(F)C#N + [CH2]c1ccccc1", "enthalpy_of_homolysis_kcal_per_mol": 80.4}
{"bond": "C-C", "radicals_formed": "[CH2]CC(N)(F)C#N + [c]1ccccc1", "enthalpy_of_homolysis_kcal_per_mol": 102.9}
{"bond": "N-H", "radicals_formed": "N#CC([NH])(F)CCc1ccccc1 + [H]", "enthalpy_of_homolysis_kcal_per_mol": 105.7}
{"bond": "C-H", "radicals_formed": "N#CC(N)(F)[CH]Cc1ccccc1 + [H]", "enthalpy_of_homolysis_kcal_per_mol": 101.0}
{"bond": "C-H", "radicals_formed": "N#CC(N)(F)C[CH]c1ccccc1 + [H]", "enthalpy_of_homolysis_kcal_per_mol": 87.5}
{"bond": "C-H", "radicals_formed": "N#CC(N)(F)CCc1[c]cccc1 + [H]", "enthalpy_of_homolysis_kcal_per_mol": 112.6}
{"bond": "C-H", "radicals_formed": "N#CC(N)(F)CCc1c[c]ccc1 + [H]", "enthalpy_of_homolysis_kcal_per_mol": 112.6}
{"bond": "C-H", "radicals_formed": "N#CC(N)(F)CCc1cc[c]cc1 + [H]", "enthalpy_of_homolysis_kcal_per_mol": 113.0}

O=C(Cc1ccc(Cl)cc1)NO

{"bond": "C-C", "radicals_formed": "[CH2]C(=O)NO + Clc1cc[c]cc1", "enthalpy_of_homolysis_kcal_per_mol": 99.6}
{"bond": "C-Cl", "radicals_formed": "O=C(Cc1cc[c]cc1)NO + [Cl]", "enthalpy_of_homolysis_kcal_per_mol": 96.8}
{"bond": "C-N", "radicals_formed": "O=[C]Cc1ccc(Cl)cc1 + [NH]O", "enthalpy_of_homolysis_kcal_per_mol": 79.1}
{"bond": "N-O", "radicals_formed": "[NH]C(=O)Cc1ccc(Cl)cc1 + [OH]", "enthalpy_of_homolysis_kcal_per_mol": 71.0}
{"bond": "C-H", "radicals_formed": "O=C([CH]c1ccc(Cl)cc1)NO + [H]", "enthalpy_of_homolysis_kcal_per_mol": 87.6}
{"bond": "C-H", "radicals_formed": "O=C(Cc1[c]cc(Cl)cc1)NO + [H]", "enthalpy_of_homolysis_kcal_per_mol": 113.3}
{"bond": "C-H", "radicals_formed": "O=C(Cc1c[c]c(Cl)cc1)NO + [H]", "enthalpy_of_homolysis_kcal_per_mol": 114.7}
{"bond": "N-H", "radicals_formed": "O=C(Cc1ccc(Cl)cc1)[N]O + [H]", "enthalpy_of_homolysis_kcal_per_mol": 86.0}
{"bond": "O-H", "radicals_formed": "[O]NC(=O)Cc1ccc(Cl)cc1 + [H]", "enthalpy_of_homolysis_kcal_per_mol": 78.7}

C#Cc1ccccn1

{"bond": "C-C", "radicals_formed": "[C]#C + [c]1ccccn1", "enthalpy_of_homolysis_kcal_per_mol": 133.0}
{"bond": "C-H", "radicals_formed": "C#Cc1[c]cccn1 + [H]", "enthalpy_of_homolysis_kcal_per_mol": 113.8}
{"bond": "C-H", "radicals_formed": "C#Cc1c[c]ccn1 + [H]", "enthalpy_of_homolysis_kcal_per_mol": 112.3}
{"bond": "C-H", "radicals_formed": "C#Cc1cc[c]cn1 + [H]", "enthalpy_of_homolysis_kcal_per_mol": 113.6}
{"bond": "C-H", "radicals_formed": "C#Cc1ccc[c]n1 + [H]", "enthalpy_of_homolysis_kcal_per_mol": 107.3}

C=CCC=Cc1cccc(Br)c1

{"bond": "C-C", "radicals_formed": "[CH]=C + [CH2]C=Cc1cccc(Br)c1", "enthalpy_of_homolysis_kcal_per_mol": 81.4}
{"bond": "C-C", "radicals_formed": "[CH2]C=C + [CH]=Cc1cccc(Br)c1", "enthalpy_of_homolysis_kcal_per_mol": 86.5}
{"bond": "C-C", "radicals_formed": "[CH]=CCC=C + Brc1c[c]ccc1", "enthalpy_of_homolysis_kcal_per_mol": 117.0}
{"bond": "C-Br", "radicals_formed": "C=CCC=Cc1c[c]ccc1 + [Br]", "enthalpy_of_homolysis_kcal_per_mol": 82.1}
{"bond": "C-H", "radicals_formed": "[CH]=CCC=Cc1cccc(Br)c1 + [H]", "enthalpy_of_homolysis_kcal_per_mol": 111.6}
{"bond": "C-H", "radicals_formed": "C=[C]CC=Cc1cccc(Br)c1 + [H]", "enthalpy_of_homolysis_kcal_per_mol": 108.1}
{"bond": "C-H", "radicals_formed": "C=C[CH]C=Cc1cccc(Br)c1 + [H]", "enthalpy_of_homolysis_kcal_per_mol": 72.3}
{"bond": "C-H", "radicals_formed": "C=CC[C]=Cc1cccc(Br)c1 + [H]", "enthalpy_of_homolysis_kcal_per_mol": 108.6}
{"bond": "C-H", "radicals_formed": "C=CCC=[C]c1cccc(Br)c1 + [H]", "enthalpy_of_homolysis_kcal_per_mol": 104.4}
{"bond": "C-H", "radicals_formed": "C=CCC=Cc1[c]ccc(Br)c1 + [H]", "enthalpy_of_homolysis_kcal_per_mol": 112.8}
{"bond": "C-H", "radicals_formed": "C=CCC=Cc1c[c]cc(Br)c1 + [H]", "enthalpy_of_homolysis_kcal_per_mol": 112.7}
{"bond": "C-H", "radicals_formed": "C=CCC=Cc1cc[c]c(Br)c1 + [H]", "enthalpy_of_homolysis_kcal_per_mol": 114.4}
{"bond": "C-H", "radicals_formed": "C=CCC=Cc1[c]c(Br)ccc1 + [H]", "enthalpy_of_homolysis_kcal_per_mol": 113.3}

CC(=O)NC(N)C(=O)NCF

{"bond": "C-C", "radicals_formed": "[CH3] + NC(N[C]=O)C(=O)NCF", "enthalpy_of_homolysis_kcal_per_mol": 89.6}
{"bond": "C-N", "radicals_formed": "C[C]=O + [NH]C(N)C(=O)NCF", "enthalpy_of_homolysis_kcal_per_mol": 98.6}
{"bond": "C-N", "radicals_formed": "CC([NH])=O + N[CH]C(=O)NCF", "enthalpy_of_homolysis_kcal_per_mol": 84.3}
{"bond": "C-N", "radicals_formed": "CC(=O)N[CH]C(=O)NCF + [NH2]", "enthalpy_of_homolysis_kcal_per_mol": 77.3}
{"bond": "C-C", "radicals_formed": "CC(=O)N[CH]N + O=[C]NCF", "enthalpy_of_homolysis_kcal_per_mol": 87.0}
{"bond": "C-N", "radicals_formed": "CC(=O)NC(N)[C]=O + [NH]CF", "enthalpy_of_homolysis_kcal_per_mol": 102.8}
{"bond": "C-N", "radicals_formed": "CC(=O)NC(N)C([NH])=O + [CH2]F", "enthalpy_of_homolysis_kcal_per_mol": 105.2}
{"bond": "C-F", "radicals_formed": "[CH2]NC(=O)C(N)NC(C)=O + [F]", "enthalpy_of_homolysis_kcal_per_mol": 108.6}
{"bond": "C-H", "radicals_formed": "[CH2]C(=O)NC(N)C(=O)NCF + [H]", "enthalpy_of_homolysis_kcal_per_mol": 98.3}
{"bond": "N-H", "radicals_formed": "CC(=O)[N]C(N)C(=O)NCF + [H]", "enthalpy_of_homolysis_kcal_per_mol": 109.9}
{"bond": "C-H", "radicals_formed": "CC(=O)N[C](N)C(=O)NCF + [H]", "enthalpy_of_homolysis_kcal_per_mol": 82.4}
{"bond": "N-H", "radicals_formed": "CC(=O)NC([NH])C(=O)NCF + [H]", "enthalpy_of_homolysis_kcal_per_mol": 103.6}
{"bond": "N-H", "radicals_formed": "CC(=O)NC(N)C(=O)[N]CF + [H]", "enthalpy_of_homolysis_kcal_per_mol": 113.3}
{"bond": "C-H", "radicals_formed": "CC(=O)NC(N)C(=O)N[CH]F + [H]", "enthalpy_of_homolysis_kcal_per_mol": 98.9}